# Calculated conformers of CC(=O)[C@@H]1CCC[C@@H](CO)C1 (gas phase, atoms numbered as in the SMILES, hydrogens last, from a machine-learned potential, ±0.4 kJ/mol)

conformer: shape, relative energy (kJ/mol)
1: C1-C2-C4-C5 174°; C7-C8-C9-O10 -175°; C8-C9-O10-H25 179°; C2 on C4 axial; C9 on C8 equatorial, 0.00
2: C1-C2-C4-C5 -50°; C7-C8-C9-O10 -60°; C8-C9-O10-H25 -66°; C2 on C4 axial; C9 on C8 equatorial, 1.55
3: C1-C2-C4-C5 -50°; C7-C8-C9-O10 62°; C8-C9-O10-H25 178°; C2 on C4 axial; C9 on C8 equatorial, 2.36
4: C1-C2-C4-C5 173°; C7-C8-C9-O10 -175°; C8-C9-O10-H25 -76°; C2 on C4 axial; C9 on C8 equatorial, 2.95
5: C1-C2-C4-C5 174°; C7-C8-C9-O10 -62°; C8-C9-O10-H25 178°; C2 on C4 axial; C9 on C8 equatorial, 3.96